Conformers, calculated (isolated molecules, atoms numbered as in the SMILES, hydrogens last, ±0.4 kJ/mol)

**O=C(O)c1ncc(SCCCO)cn1**

| conformer | shape | ΔE (kJ/mol) |
| --- | --- | --- |
| 1 | O1-C2-O3-H15 -180°; O1-C2-C4-N5 179°; C6-C7-S8-C9 7°; C7-S8-C9-C10 73°; S8-C9-C10-C11 -165°; hydrogen bond O3-H···N5 1.98 Å | 0.0 |
| 2 | O1-C2-O3-H15 180°; O1-C2-C4-N5 0°; C6-C7-S8-C9 -7°; C7-S8-C9-C10 -73°; S8-C9-C10-C11 166°; hydrogen bond O3-H···N14 1.98 Å | 0.8 |
| 3 | O1-C2-O3-H15 -180°; O1-C2-C4-N5 -1°; C6-C7-S8-C9 1°; C7-S8-C9-C10 179°; S8-C9-C10-C11 -179°; hydrogen bond O3-H···N14 1.98 Å | 4.9 |
| 4 | O1-C2-O3-H15 -180°; O1-C2-C4-N5 -1°; C6-C7-S8-C9 177°; C7-S8-C9-C10 -176°; S8-C9-C10-C11 -178°; hydrogen bond O3-H···N14 1.98 Å | 5.0 |
| 5 | O1-C2-O3-H15 -180°; O1-C2-C4-N5 0°; C6-C7-S8-C9 -58°; C7-S8-C9-C10 -88°; S8-C9-C10-C11 61°; hydrogen bond O3-H···N14 1.98 Å | 6.9 |

**O=C(O)c1ncc(Sc2ccoc2)cn1**

| conformer | shape | ΔE (kJ/mol) |
| --- | --- | --- |
| 1 | O1-C2-O3-H16 180°; O1-C2-C4-N5 0°; C6-C7-S8-C9 -170°; C7-S8-C9-C10 77°; hydrogen bond O3-H···N15 1.98 Å | 0.0 |
| 2 | O1-C2-O3-H16 180°; O1-C2-C4-N5 180°; C6-C7-S8-C9 -167°; C7-S8-C9-C10 76°; hydrogen bond O3-H···N5 1.99 Å | 0.2 |
| 3 | O1-C2-O3-H16 0°; O1-C2-C4-N5 168°; C6-C7-S8-C9 -11°; C7-S8-C9-C10 -76° | 10.4 |